Distorted molecules: calculated positions (Å) and forces (eV/Å, ±0.009); atoms in the order of the SMILES, hydrogens last

O=C(O)CCC[C@@H](O)Cl

Energy above the relaxed shape: 10.18 eV

18
positions, forces
O -1.01 0.21 -1.84 3.08 -0.67 -1.09
C 0.19 0.56 -1.85 -1.54 4.31 5.85
O 1.04 0.77 -2.81 -0.36 -0.93 0.31
C 0.70 1.40 -0.43 -7.43 -14.61 -0.95
C 1.14 0.30 0.61 0.83 -3.45 -2.83
C 0.17 -1.23 0.84 1.26 7.47 -2.52
C -1.14 -0.66 1.29 -0.16 -0.38 10.86
O -2.26 0.12 1.02 4.47 1.08 -7.92
Cl -2.04 -2.02 1.75 -1.35 -4.88 1.10
H 0.65 0.20 -3.43 -0.13 -0.84 -2.75
H -0.18 1.52 -0.07 -5.47 3.17 1.93
H 1.39 1.92 -0.54 10.47 9.37 -2.08
H 2.02 -0.17 0.13 -0.04 0.21 0.48
H 1.49 0.71 1.51 -0.18 0.52 1.40
H 0.00 -1.44 -0.18 0.65 -1.56 -1.15
H 0.89 -1.71 1.46 -0.80 -0.84 0.52
H -0.84 -0.27 2.70 -0.12 -0.39 -3.58
H -1.74 -0.21 -0.17 -3.17 2.42 2.43

Bond to hydrogen, length, relaxed length, force on H away from its neighbour:
O3–H10 0.93 0.97 2.41
C4–H11 0.96 1.08 6.14
C4–H12 0.87 1.09 14.15
C5–H13 1.11 1.10 -0.33
C5–H14 1.05 1.09 1.34
C6–H15 1.06 1.09 1.32
C6–H16 1.06 1.09 0.14
C7–H17 1.49 1.09 -3.51
O8–H18 1.34 0.98 -3.98

OC[C@H]1CC[C@@H](C2CC2)CC1

Energy above the relaxed shape: 11.62 eV

29
positions, forces
O 3.29 -0.23 -1.81 -1.75 -1.52 -4.82
C 2.56 -0.80 -0.80 1.69 4.30 5.47
C 1.18 -1.35 -1.13 3.18 0.51 -1.44
C 0.51 -1.84 0.21 3.48 3.41 -0.45
C 0.07 -0.74 1.24 6.41 5.60 -13.25
C -0.83 0.17 0.41 -4.58 -0.59 -2.58
C -1.51 1.30 1.16 12.36 -5.06 1.49
C -2.66 1.77 0.93 -11.18 11.63 -7.41
C -2.62 0.99 2.06 -2.94 -9.24 -6.93
C -0.24 0.72 -0.86 3.07 2.81 -2.95
C 0.40 -0.33 -2.11 -8.07 -10.29 19.96
H 4.05 0.20 -1.53 1.94 1.03 1.24
H 3.37 -1.38 -0.16 -2.35 0.06 -0.84
H 2.41 0.27 -0.18 -0.32 -2.96 -0.15
H 1.56 -2.17 -1.78 -1.24 -0.42 0.40
H -0.15 -2.55 -0.01 -4.33 -2.33 -1.06
H 1.23 -2.53 0.56 1.62 -0.31 1.18
H -0.30 -1.09 1.95 -5.98 -5.38 11.09
H 0.94 -0.05 1.52 -0.80 -1.12 -0.23
H -1.95 -0.32 -0.24 2.93 0.15 2.30
H -0.69 1.97 1.52 -0.92 -0.44 0.13
H -2.74 3.02 0.92 0.21 -2.95 0.92
H -3.32 1.72 0.01 0.84 -1.38 0.90
H -3.27 0.02 2.00 1.90 1.69 0.28
H -2.55 1.44 2.82 0.35 5.86 11.39
H 0.76 1.48 -0.52 -2.84 -1.84 -1.10
H -1.02 1.37 -1.49 1.61 -1.09 1.79
H -0.38 -1.00 -2.15 -2.30 -0.52 -2.16
H 0.75 0.18 -2.67 8.01 10.39 -13.18

Bond to hydrogen, length, relaxed length, force on H away from its neighbour:
O1–H12 0.92 0.95 2.47
C2–H13 1.18 1.10 -2.09
C2–H14 1.25 1.09 -2.58
C3–H15 1.11 1.09 -0.35
C4–H16 0.99 1.09 4.77
C4–H17 1.06 1.09 1.70
C5–H18 0.87 1.10 13.70
C5–H19 1.15 1.08 -1.34
C6–H20 1.38 1.10 -3.50
C7–H21 1.12 1.08 -0.90
C8–H22 1.25 1.08 -2.96
C8–H23 1.13 1.07 -1.16
C9–H24 1.17 1.08 -2.47
C9–H25 0.89 1.09 12.77
C10–H26 1.30 1.10 -3.54
C10–H27 1.19 1.10 -2.59
C11–H28 1.03 1.09 2.17
C11–H29 0.83 1.09 18.56

C[S@@](=O)N[C@H](Cl)C(=O)O

Energy above the relaxed shape: 1.53 eV

15
positions, forces
C -0.75 1.57 2.10 1.00 0.53 0.99
S -0.81 -0.03 1.46 -6.72 0.80 -4.20
O -2.19 0.23 0.39 3.87 -1.38 3.50
N 0.42 0.07 0.43 2.09 -0.01 -0.86
C 0.68 -1.07 -0.37 0.03 -0.25 0.21
Cl 2.35 -1.70 -0.11 0.06 -0.04 -0.01
C 0.59 -0.74 -1.86 -0.15 0.09 -0.07
O 0.68 0.37 -2.28 0.05 0.01 0.09
O 0.41 -1.83 -2.60 0.04 0.04 0.09
H 0.14 1.50 2.72 0.14 0.73 0.39
H -0.65 2.35 1.34 -0.05 -0.32 -0.18
H -1.63 1.77 2.71 0.01 -0.28 -0.07
H 0.56 0.93 -0.10 -0.34 0.05 0.13
H 0.02 -1.90 -0.13 -0.02 0.03 -0.05
H 0.40 -1.55 -3.52 -0.01 0.00 0.03

Bond to hydrogen, length, relaxed length, force on H away from its neighbour:
C1–H10 1.09 1.09 0.29
C1–H11 1.09 1.09 -0.11
C1–H12 1.09 1.09 -0.10
N4–H13 1.02 1.02 -0.07
C5–H14 1.09 1.09 -0.02
O9–H15 0.96 0.96 -0.03

C[S@@](=O)C[C@H](O)F

Energy above the relaxed shape: 3.28 eV

14
positions, forces
C 1.18 -0.79 1.62 -3.06 -2.66 4.11
S -0.49 -0.19 1.06 3.76 1.38 -0.08
O -0.28 1.27 1.35 -1.52 0.23 0.38
C 0.11 -0.27 -0.68 -0.18 -3.77 -2.06
C -0.97 0.40 -1.58 -0.73 4.03 7.32
O -0.83 1.81 -1.20 0.43 -2.16 -12.31
F -2.40 0.06 -1.05 3.54 -0.06 -1.74
H 1.11 -1.80 1.27 0.75 -0.82 -0.38
H 1.93 -0.22 1.16 0.88 0.88 0.01
H 1.13 -0.98 2.89 0.41 1.30 -3.81
H 1.24 0.00 -0.93 -2.67 0.34 0.81
H 0.12 -1.40 -0.99 -0.17 1.60 0.78
H -0.81 0.29 -2.56 -0.41 -0.61 -3.75
H -0.94 1.79 -0.38 -1.05 0.33 10.71

Bond to hydrogen, length, relaxed length, force on H away from its neighbour:
C1–H8 1.07 1.09 0.85
C1–H9 1.05 1.09 1.10
C1–H10 1.29 1.09 -3.97
C4–H11 1.19 1.09 -2.63
C4–H12 1.17 1.08 -1.75
C5–H13 1.00 1.10 3.68
O6–H14 0.83 0.97 10.74

Cc1ccc([C@@H]2C(=O)NC(=O)[C@@H]2[C@@H]2CO2)cc1

Energy above the relaxed shape: 0.34 eV

30
positions, forces
C 2.53 -2.72 2.56 0.00 0.01 0.00
C 1.73 -1.62 1.92 0.02 0.03 0.00
C 0.40 -1.81 1.56 -0.04 -0.02 0.00
C -0.35 -0.80 0.99 0.03 0.00 0.01
C 0.22 0.45 0.75 -0.04 -0.01 0.00
C -0.53 1.55 0.06 0.01 -0.07 -0.03
C -2.01 1.65 0.43 -0.03 0.01 0.03
O -2.52 1.49 1.50 0.02 0.00 -0.02
N -2.68 2.05 -0.72 -0.02 -0.01 0.02
C -1.92 2.05 -1.86 0.00 -0.01 -0.08
O -2.31 2.40 -2.95 0.02 0.00 0.04
C -0.54 1.52 -1.50 -0.02 0.06 -0.19
C -0.35 0.13 -2.06 1.16 0.21 1.40
C -0.92 -0.40 -3.23 -3.63 3.53 -3.05
O -1.49 -0.73 -2.00 -0.09 -0.71 0.94
C 1.55 0.65 1.11 0.03 0.00 0.01
C 2.30 -0.37 1.68 0.00 -0.02 0.01
H 3.58 -2.66 2.28 0.00 0.00 0.00
H 2.47 -2.65 3.65 -0.01 0.00 0.00
H 2.15 -3.70 2.27 0.00 -0.01 0.00
H -0.07 -2.78 1.74 0.01 0.01 0.00
H -1.38 -0.98 0.71 0.01 0.00 0.00
H -0.11 2.51 0.37 0.00 0.01 -0.01
H -3.67 2.26 -0.72 0.02 0.00 0.00
H 0.22 2.17 -1.92 -0.01 0.00 0.01
H 0.57 -0.35 -1.75 -0.01 0.04 0.33
H -0.51 -1.13 -3.84 0.97 -1.47 -0.54
H -1.62 0.34 -3.85 1.60 -1.59 1.13
H 2.01 1.62 0.93 0.00 0.00 0.00
H 3.33 -0.19 1.95 -0.01 0.00 0.00

Bond to hydrogen, length, relaxed length, force on H away from its neighbour:
C1–H18 1.09 1.09 0.00
C1–H19 1.09 1.09 0.00
C1–H20 1.09 1.09 0.01
C3–H21 1.09 1.09 -0.01
C4–H22 1.08 1.08 -0.01
C6–H23 1.09 1.09 0.01
N9–H24 1.01 1.01 -0.02
C12–H25 1.08 1.08 -0.01
C13–H26 1.08 1.08 0.07
C14–H27 1.04 1.08 1.74
C14–H28 1.19 1.08 -2.51
C16–H29 1.09 1.09 0.00
C17–H30 1.08 1.08 -0.01

N#C[C@@](O)(Cc1ccncc1)Oc1ccccc1

Energy above the relaxed shape: 0.38 eV

30
positions, forces
N 0.99 -0.67 2.46 0.21 -1.46 1.86
C 0.89 0.05 1.59 -0.16 1.42 -2.07
C 0.79 0.98 0.42 -0.20 -0.30 0.04
O 0.81 2.29 0.90 1.48 -0.37 -1.68
C 1.96 0.80 -0.53 0.54 0.94 -0.68
C 2.15 -0.58 -1.10 -0.74 1.26 0.45
C 2.93 -1.49 -0.45 0.98 -2.34 -0.99
C 3.09 -2.79 -1.04 -1.10 1.78 0.92
N 2.42 -3.14 -2.13 0.76 -1.38 0.01
C 1.65 -2.26 -2.71 -1.15 1.15 -0.72
C 1.47 -0.96 -2.25 -0.15 -0.39 -0.52
O -0.37 0.67 -0.32 1.03 0.15 -0.17
C -1.55 0.80 0.36 -0.63 -0.30 -0.37
C -2.22 2.02 0.30 -1.35 -1.81 2.07
C -3.46 2.08 1.01 1.31 1.28 -1.18
C -4.00 0.99 1.61 -0.50 -0.54 0.01
C -3.35 -0.24 1.54 0.34 -1.09 0.39
C -2.11 -0.36 0.92 -0.43 0.46 0.06
H 0.13 2.37 1.52 -1.54 0.33 1.48
H 2.86 1.09 0.03 -0.24 -0.03 -0.17
H 1.82 1.55 -1.36 0.07 -0.66 0.85
H 3.48 -1.26 0.43 0.17 0.25 0.56
H 3.64 -3.56 -0.53 0.38 -0.12 -0.03
H 1.07 -2.57 -3.59 0.42 -0.08 0.31
H 0.81 -0.27 -2.78 0.20 -0.14 0.20
H -1.77 2.84 -0.16 0.41 1.07 -0.64
H -3.95 3.05 1.04 -0.21 -0.04 0.03
H -4.98 1.04 2.06 0.08 0.06 0.17
H -3.79 -1.13 2.01 0.15 0.49 -0.31
H -1.59 -1.32 0.83 -0.13 0.41 0.11

Bond to hydrogen, length, relaxed length, force on H away from its neighbour:
O4–H19 0.92 0.97 2.16
C5–H20 1.10 1.08 -0.29
C5–H21 1.13 1.09 -1.07
C7–H22 1.06 1.09 0.61
C8–H23 1.07 1.09 0.27
C10–H24 1.10 1.07 -0.45
C11–H25 1.09 1.08 -0.31
C14–H26 1.04 1.09 1.30
C15–H27 1.09 1.08 0.06
C16–H28 1.08 1.07 0.00
C17–H29 1.10 1.08 -0.59
C18–H30 1.10 1.08 -0.43

C=C[C@@H](O)OC/C=C/P(C)C

Energy above the relaxed shape: 0.31 eV

26
positions, forces
C 3.10 0.71 -0.37 -0.77 0.00 0.14
C 2.20 1.64 -0.73 1.66 -0.33 0.47
C 0.99 1.36 -1.51 -0.87 0.64 -0.52
O 0.91 2.20 -2.68 1.12 -0.46 -0.19
O 0.96 0.01 -1.85 -1.25 0.31 -0.16
C -0.36 -0.36 -2.28 0.94 -1.41 -0.85
C -1.29 -0.73 -1.18 0.52 0.62 0.65
C -0.93 -0.72 0.10 -0.73 -0.31 1.02
P -2.12 -1.13 1.48 -0.44 -0.04 -1.86
C -1.88 0.33 2.50 -0.20 1.16 0.13
C -1.16 -2.32 2.41 2.03 -1.36 -1.41
H 3.96 0.96 0.22 0.16 0.13 -0.03
H 2.93 -0.35 -0.56 0.07 0.32 -0.14
H 2.40 2.68 -0.47 -0.19 -0.03 -0.08
H 0.11 1.69 -0.94 0.21 -0.45 -0.25
H 1.75 2.07 -3.18 -0.98 0.10 0.61
H -0.21 -1.29 -2.90 -0.11 0.89 0.32
H -0.79 0.40 -2.94 0.14 0.06 0.09
H -2.30 -0.94 -1.46 -0.49 -0.26 -0.15
H 0.08 -0.44 0.40 0.12 -0.06 -0.12
H -2.42 0.19 3.43 0.05 -0.04 0.28
H -2.32 1.22 2.02 0.22 -0.46 0.08
H -0.83 0.52 2.69 0.19 0.07 0.17
H -0.12 -1.98 2.60 -0.54 -0.10 -0.03
H -1.61 -2.58 3.32 -0.66 -0.20 1.16
H -1.06 -3.28 1.80 -0.20 1.18 0.66

Bond to hydrogen, length, relaxed length, force on H away from its neighbour:
C1–H12 1.07 1.09 0.14
C1–H13 1.09 1.07 -0.30
C2–H14 1.09 1.09 -0.08
C3–H15 1.10 1.09 -0.43
O4–H16 0.99 0.96 -1.16
C6–H17 1.13 1.09 -0.92
C6–H18 1.09 1.09 -0.07
C7–H19 1.07 1.08 0.55
C8–H20 1.09 1.08 0.06
C10–H21 1.08 1.09 0.22
C10–H22 1.10 1.08 -0.49
C10–H23 1.08 1.09 0.23
C11–H24 1.11 1.10 -0.54
C11–H25 1.05 1.09 1.34
C11–H26 1.14 1.08 -1.36

O=[N+]([O-])/C=C\CBr

Energy above the relaxed shape: 0.16 eV

11
positions, forces
O -1.34 -1.18 -0.95 0.00 0.01 -0.01
N -0.71 -0.36 -1.61 0.01 -0.02 0.02
O -0.96 -0.04 -2.76 0.00 0.01 -0.01
C 0.45 0.28 -1.02 -0.08 -0.05 0.00
C 0.73 0.33 0.29 -3.11 -1.85 -0.94
C -0.04 -0.24 1.43 -0.07 -0.05 0.00
Br -0.37 1.20 2.71 0.01 0.00 -0.01
H 1.05 0.77 -1.77 0.00 0.01 0.01
H 1.56 0.82 0.53 3.23 1.94 0.94
H -0.99 -0.65 1.16 0.00 -0.01 0.01
H 0.56 -0.97 1.97 0.00 0.01 0.00

Bond to hydrogen, length, relaxed length, force on H away from its neighbour:
C4–H8 1.08 1.08 0.00
C5–H9 0.99 1.08 3.88
C6–H10 1.07 1.07 0.00
C6–H11 1.09 1.09 -0.01